**Deprotonation enthalpies, calculated (gas phase, 298.15 K, machine-learned potential, ±2 kJ/mol)**

C=Cc1cscc1NC(C)=O

| ion formed | atom | deprotonation enthalpy (kJ/mol) |
| --- | --- | --- |
| C=Cc1cscc1[N-]C(C)=O | N | 1440.5 |
| C=Cc1cscc1NC([CH2-])=O | C | 1538.1 |

C=Cc1cscc1S

| ion formed | atom | deprotonation enthalpy (kJ/mol) |
| --- | --- | --- |
| C=Cc1cscc1[S-] | S | 1409.2 |

C=Cc1cscc1S(C)(=O)=O

| ion formed | atom | deprotonation enthalpy (kJ/mol) |
| --- | --- | --- |
| C=Cc1cscc1S([CH2-])(=O)=O | C | 1510.4 |

CC(=O)Nc1ccsc1

| ion formed | atom | deprotonation enthalpy (kJ/mol) |
| --- | --- | --- |
| CC(=O)[N-]c1ccsc1 | N | 1453.6 |
| [CH2-]C(=O)Nc1ccsc1 | C | 1543.1 |

CC(=O)Nc1cscc1-c1ccccc1

| ion formed | atom | deprotonation enthalpy (kJ/mol) |
| --- | --- | --- |
| CC(=O)[N-]c1cscc1-c1ccccc1 | N | 1443.9 |
| [CH2-]C(=O)Nc1cscc1-c1ccccc1 | C | 1539.8 |

CC(=O)Nc1cscc1Br

| ion formed | atom | deprotonation enthalpy (kJ/mol) |
| --- | --- | --- |
| CC(=O)[N-]c1cscc1Br | N | 1440.5 |
| [CH2-]C(=O)Nc1cscc1Br | C | 1529.5 |

CC(=O)Nc1cscc1C

| ion formed | atom | deprotonation enthalpy (kJ/mol) |
| --- | --- | --- |
| CC(=O)[N-]c1cscc1C | N | 1451.1 |
| [CH2-]C(=O)Nc1cscc1C | C | 1546.4 |

CC(=O)Nc1cscc1C(F)(F)F

| ion formed | atom | deprotonation enthalpy (kJ/mol) |
| --- | --- | --- |
| CC(=O)[N-]c1cscc1C(F)(F)F | N | 1420.4 |
| [CH2-]C(=O)Nc1cscc1C(F)(F)F | C | 1524.1 |